**Enthalpies of isomers, computed (gas phase, 298.15 K)**

C9H14O2 (±0.5 kcal/mol):

| isomer | ΔH relative to the lowest isomer listed (kcal/mol) |
| --- | --- |
| O=C(O)[C@H]1C[C@@H]2CCC[C@H]1C2 | 0.0 |
| CC(C)/C=C(/C(=O)O)C1CC1 | 36.7 |
| CC/C=C(\CC(=O)O)C1CC1 | 38.2 |
| O=C(O)[C@H]1CC[C@@H]1C1CCC1 | 40.7 |
| C=CC[C@H]1CC[C@@H]1OC(C)=O | 42.0 |
| O=C(O)C[C@H]1CC[C@@H]1C1CC1 | 42.2 |
| CO/C(=C/CC(C)=O)C1CC1 | 62.5 |
| CC(=O)C[C@H]1CC[C@H]1[C@H]1CO1 | 64.1 |

C6H10FNO2 (±0.2 kcal/mol):

| isomer | ΔH relative to the lowest isomer listed (kcal/mol) |
| --- | --- |
| CC(=O)N[C@H]1C[C@H](F)CO1 | 0.0 |
| CC(=O)N[C@H]1C[C@@H](F)CO1 | 0.2 |